Computed conformers (gas phase, atoms numbered as in the SMILES, hydrogens last, from a machine-learned potential, ±0.4 kJ/mol):

CC#CCC(=N)OCCCO

conformer: shape | energy above the lowest (kJ/mol)
1: C3-C4-C5-N6 -1°; C4-C5-O7-C8 176°; C5-O7-C8-C9 98°; O7-C8-C9-C10 -66°; C8-C9-C10-O11 -59°; hydrogen bond O11-H···N6 1.96 Å | 0.0
2: C3-C4-C5-N6 -1°; C4-C5-O7-C8 -179°; C5-O7-C8-C9 -76°; O7-C8-C9-C10 140°; C8-C9-C10-O11 -66°; hydrogen bond O11-H···N6 1.98 Å | 12.1
3: C3-C4-C5-N6 0°; C4-C5-O7-C8 179°; C5-O7-C8-C9 77°; O7-C8-C9-C10 -140°; C8-C9-C10-O11 68°; hydrogen bond O11-H···N6 1.97 Å | 12.1
4: C3-C4-C5-N6 0°; C4-C5-O7-C8 179°; C5-O7-C8-C9 180°; O7-C8-C9-C10 60°; C8-C9-C10-O11 -75° | 14.5
5: C3-C4-C5-N6 5°; C4-C5-O7-C8 -176°; C5-O7-C8-C9 84°; O7-C8-C9-C10 64°; C8-C9-C10-O11 -68° | 16.7

N#Cc1ccc2cccc(B(O)O)c2c1

1: C9-C10-B11-O12 -38°; C10-B11-O12-H21 175°; C10-B11-O13-H22 -4° | 0.0
2: C9-C10-B11-O12 -171°; C10-B11-O12-H21 180°; C10-B11-O13-H22 -178° | 5.5
3: C9-C10-B11-O12 -129°; C10-B11-O12-H21 4°; C10-B11-O13-H22 7° | 8.2

CC(=O)c1cc(F)on1

1: C1-C2-C4-C5 -180° | 0.0
2: C1-C2-C4-C5 0° | 21.4

NCn1nnnc1NN

1: H10-N1-C2-N3 164°; N1-C2-N3-N4 126°; N6-C7-N8-N9 -11°; C7-N8-N9-H15 86° | 0.0
2: H10-N1-C2-N3 -61°; N1-C2-N3-N4 -90°; N6-C7-N8-N9 -11°; C7-N8-N9-H15 87° | 4.6
3: H10-N1-C2-N3 -61°; N1-C2-N3-N4 -101°; N6-C7-N8-N9 -132°; C7-N8-N9-H15 85° | 5.5
4: H10-N1-C2-N3 -60°; N1-C2-N3-N4 -79°; N6-C7-N8-N9 9°; C7-N8-N9-H15 26° | 6.8
5: H10-N1-C2-N3 73°; N1-C2-N3-N4 -106°; N6-C7-N8-N9 102°; C7-N8-N9-H15 71° | 14.6